Geometry (computed, gas phase, Å, at the energy minimum)

39
C13H23ClFN
H 0.9358 3.5993 0.3467
H -0.8468 1.4583 1.6128
H -0.7998 3.7020 0.6587
H -0.5462 -2.1386 -1.6566
H 0.1712 -3.5045 1.4640
C 1.2530 -1.0282 -2.2209
H 0.0711 -0.1901 2.6655
C 0.0802 1.0676 -0.2987
H -0.8624 2.7446 -1.2127
H 0.4676 -1.8788 2.9023
C 1.5004 1.1624 -0.9323
C -0.1991 -1.1132 -1.7066
H -0.8351 1.3394 -2.2345
H 2.2226 1.6403 -0.2724
N -2.3317 1.3781 -0.6931
C -1.6357 -1.5041 1.0785
H -0.0906 -3.3489 -0.2611
C 0.3866 -2.8805 0.5963
C -0.9944 1.6629 -1.2001
H 1.5631 1.6175 -1.9217
C 0.1338 3.2655 1.0082
C 0.5470 -1.0470 2.2016
C -0.1204 -1.4563 0.8798
H 0.9085 1.3834 1.6476
H -1.8829 -2.1866 1.8930
H -2.1401 -1.8693 0.1806
H -2.0372 -0.5211 1.3253
Cl 2.0102 -2.6052 -2.5140
C 0.2105 -0.5276 -0.3092
H -2.5227 0.3848 -0.7395
H -0.9149 -0.5431 -2.2901
H 1.4633 -2.8900 0.4311
C 1.6528 -0.3545 -0.9019
C 0.0565 1.7433 1.0746
H 1.6068 -0.8333 2.0618
H 0.3340 3.6719 1.9985
H -3.0322 1.8384 -1.2581
H 1.4290 -0.4323 -3.1123
F 2.7880 -0.8065 -0.2913
SMILES: CC[C@@]1(CN)C[C@]2(F)[C@@H](Cl)C[C@]12C(C)(C)C

29
C9H19N
C 0.5682 -0.8727 1.5742
C 1.3831 0.3486 -0.4722
H 1.7870 1.1899 0.1050
H 0.8613 0.8794 2.8342
C -0.5764 -1.2418 -0.5926
H 2.3436 0.2817 2.1009
H -0.4868 -0.2981 -2.5330
H -0.7339 2.0267 -1.3253
H -1.7791 -1.4629 -2.3621
H -2.6551 0.8832 -2.3751
H -1.5921 0.5977 1.2314
H -0.2844 1.7608 1.0964
H 1.6146 -0.5868 3.4426
C 1.3918 -0.0241 2.5368
H -2.1803 2.3300 -0.3901
C -0.8110 0.9686 0.5591
C -1.4798 1.5473 -0.6862
H -1.3464 -1.7081 0.0316
H 1.0835 0.7530 -1.4380
H 0.1349 -2.0215 -0.8669
H 3.0876 -0.3560 -1.3538
H 1.1184 -1.7852 1.3301
N 2.3696 -0.6995 -0.7312
H -0.3440 -1.2005 2.0798
C 0.1490 -0.1925 0.2617
C -2.2004 0.4620 -1.4768
C -1.2447 -0.6689 -1.8380
H -3.0152 0.0590 -0.8668
H 2.8369 -0.9692 0.1244
SMILES: CCC1(CN)CCCCC1